Enthalpies of isomers, computed (gas phase, 298.15 K)

C5H9NO2 (±0.18 kcal/mol)

isomer	enthalpy above the lowest of these (kcal/mol)
C/N=C(\C)OC(C)=O	2.4
C/N=C(/C)OC(C)=O	0.0

C9H18O3S (±0.2 kcal/mol)

isomer	enthalpy above the lowest of these (kcal/mol)
CO[C@H]1CC[C@@H](S(C)(=O)=O)[C@@H](C)C1	1.8
CO[C@H]1CC[C@H](S(C)(=O)=O)[C@H](C)C1	1.2
CO[C@H]1CC[C@H](S(C)(=O)=O)[C@@H](C)C1	0.6
CO[C@H]1CC[C@@H](S(C)(=O)=O)[C@H](C)C1	0.0

C8H12F3O2P (±0.6 kcal/mol)

isomer	enthalpy above the lowest of these (kcal/mol)
C=C[C@H](O/C=C\OC(F)(F)F)P(C)C	41.5
C=CO[C@H](/C=C\OC(F)(F)F)P(C)C	37.9
C=C[C@H](OC(=O)CC(F)(F)F)P(C)C	6.5
C=C[C@H](OC(=O)CP(C)C)C(F)(F)F	4.5
CP(C)[C@H]1CC[C@H](OC(F)(F)F)C1=O	0.0

C13H14O3 (±0.3 kcal/mol)

isomer	enthalpy above the lowest of these (kcal/mol)
C=C[C@H](OC(=O)Cc1ccccc1)[C@@H]1CO1	0.4
C=C[C@H](OC(=O)Cc1ccccc1)[C@H]1CO1	0.0

C11H16 (±0.2 kcal/mol)

isomer	enthalpy above the lowest of these (kcal/mol)
CC(C)(C)[C@H]1[C@H]2C=CC=C[C@H]21	7.2
CC(C)(C)[C@@H]1[C@H]2C=CC=C[C@H]21	0.0

C9H11NO2 (±0.5 kcal/mol)

isomer	enthalpy above the lowest of these (kcal/mol)
CCCc1ccc([N+](=O)[O-])cc1	69.6
O=[N+]([O-])CCCc1ccccc1	69.5
C/N=C(\Cc1ccco1)C(C)=O	41.4
C/N=C(\O)COc1ccccc1	28.2
COC(=O)CCc1ccncc1	10.4
CC(=O)OCCc1ccncc1	8.1
NC(=O)CCOc1ccccc1	7.0
O=C(O)CCCc1ccncc1	0.0

C12H11F3O (±0.7 kcal/mol)

isomer	enthalpy above the lowest of these (kcal/mol)
FC(F)(F)O/C=C\c1cccc(C2CC2)c1	33.5
C=C(C)c1cccc(/C=C\OC(F)(F)F)c1	24.1
CC(C)c1ccc2cc(C(F)(F)F)oc2c1	6.2
CC(=O)c1cccc(/C=C/CC(F)(F)F)c1	6.0
CC(C)c1cc2ccc(C(F)(F)F)cc2o1	0.0

C12H10BrCl (±0.2 kcal/mol)

isomer	enthalpy above the lowest of these (kcal/mol)
Clc1ccc([C@@H]2C=C[C@@H](Br)C=C2)cc1	0.7
Clc1ccc([C@@H]2C=C[C@H](Br)C=C2)cc1	0.0